## Calculated bond dissociation enthalpy by substituent (gas phase, 298.15 K, ±1.8 kJ/mol)

substituent	molecule	product	bond dissociation enthalpy (kJ/mol)
hydroxy	N#CCC(N)CO	N#CC[C](N)CO + [H]	389.2
ethyl	CCCC(N)CC#N	CCC[C](N)CC#N + [H]	384.1
H	CC(N)CC#N	C[C](N)CC#N + [H]	383.5
trifluoromethyl	N#CCC(N)CC(F)(F)F	N#CC[C](N)CC(F)(F)F + [H]	382.4
carboxy	N#CCC(N)CC(=O)O	N#CC[C](N)CC(=O)O + [H]	384.2

substituent	molecule	product	bond dissociation enthalpy (kJ/mol)
ethyl	CCCC(C)O	[CH2]CC + C[CH]O	359.9
ethynyl	C#CCC(C)O	C#C[CH2] + C[CH]O	322.0
hydroxy	CC(O)CO	C[CH]O + [CH2]O	356.1
isopropyl	CC(C)CC(C)O	[CH2]C(C)C + C[CH]O	359.7
carboxy	CC(O)CC(=O)O	C[CH]O + [CH2]C(=O)O	356.8

substituent	molecule	product	bond dissociation enthalpy (kJ/mol)
tert-butyl	CC(C)(C)c1ccc(C(C)(C)C)s1	CC(C)(C)c1[c]cc(C(C)(C)C)s1 + [H]	478.6
carbamoyl	CC(C)(C)c1ccc(C(N)=O)s1	CC(C)(C)c1[c]cc(C(N)=O)s1 + [H]	480.1
chloro	CC(C)(C)c1ccc(Cl)s1	CC(C)(C)c1[c]cc(Cl)s1 + [H]	479.6
vinyl	C=Cc1ccc(C(C)(C)C)s1	C=Cc1c[c]c(C(C)(C)C)s1 + [H]	480.1
cyclopropyl	CC(C)(C)c1ccc(C2CC2)s1	CC(C)(C)c1[c]cc(C2CC2)s1 + [H]	478.8